Enthalpies of homolysis, computed (isolated molecules, 298.15 K, from a machine-learned potential, ±2 kJ/mol)

CP(C)CS(C)=O

{"bond": "C-P", "radicals_formed": "[CH3] + C[P]CS(C)=O", "enthalpy_of_homolysis_kj_per_mol": 309}
{"bond": "C-P", "radicals_formed": "C[P]C + [CH2]S(C)=O", "enthalpy_of_homolysis_kj_per_mol": 309}
{"bond": "C-S", "radicals_formed": "[CH2]P(C)C + C[S]=O", "enthalpy_of_homolysis_kj_per_mol": 208}
{"bond": "C-S", "radicals_formed": "CP(C)C[S]=O + [CH3]", "enthalpy_of_homolysis_kj_per_mol": 227}
{"bond": "C-H", "radicals_formed": "[CH2]P(C)CS(C)=O + [H]", "enthalpy_of_homolysis_kj_per_mol": 408}
{"bond": "C-H", "radicals_formed": "CP(C)[CH]S(C)=O + [H]", "enthalpy_of_homolysis_kj_per_mol": 392}
{"bond": "C-H", "radicals_formed": "[CH2]S(=O)CP(C)C + [H]", "enthalpy_of_homolysis_kj_per_mol": 425}

OB(O)C1CC(Cl)N1

{"bond": "B-O", "radicals_formed": "[OH] + O[B]C1CC(Cl)N1", "enthalpy_of_homolysis_kj_per_mol": 628}
{"bond": "C-B", "radicals_formed": "O[B]O + ClC1C[CH]N1", "enthalpy_of_homolysis_kj_per_mol": 412}
{"bond": "C-Cl", "radicals_formed": "OB(O)C1C[CH]N1 + [Cl]", "enthalpy_of_homolysis_kj_per_mol": 343}
{"bond": "O-H", "radicals_formed": "[O]B(O)C1CC(Cl)N1 + [H]", "enthalpy_of_homolysis_kj_per_mol": 464}
{"bond": "C-H", "radicals_formed": "OB(O)[C]1CC(Cl)N1 + [H]", "enthalpy_of_homolysis_kj_per_mol": 354}
{"bond": "C-H", "radicals_formed": "OB(O)C1[CH]C(Cl)N1 + [H]", "enthalpy_of_homolysis_kj_per_mol": 417}
{"bond": "C-H", "radicals_formed": "OB(O)C1C[C](Cl)N1 + [H]", "enthalpy_of_homolysis_kj_per_mol": 397}
{"bond": "N-H", "radicals_formed": "OB(O)C1CC(Cl)[N]1 + [H]", "enthalpy_of_homolysis_kj_per_mol": 405}

O=CCCc1ccc(Cl)cc1

{"bond": "C-C", "radicals_formed": "[CH]=O + [CH2]Cc1ccc(Cl)cc1", "enthalpy_of_homolysis_kj_per_mol": 352}
{"bond": "C-C", "radicals_formed": "[CH2]C=O + [CH2]c1ccc(Cl)cc1", "enthalpy_of_homolysis_kj_per_mol": 295}
{"bond": "C-C", "radicals_formed": "[CH2]CC=O + Clc1cc[c]cc1", "enthalpy_of_homolysis_kj_per_mol": 432}
{"bond": "C-Cl", "radicals_formed": "O=CCCc1cc[c]cc1 + [Cl]", "enthalpy_of_homolysis_kj_per_mol": 407}
{"bond": "C-H", "radicals_formed": "O=[C]CCc1ccc(Cl)cc1 + [H]", "enthalpy_of_homolysis_kj_per_mol": 374}
{"bond": "C-H", "radicals_formed": "O=C[CH]Cc1ccc(Cl)cc1 + [H]", "enthalpy_of_homolysis_kj_per_mol": 379}
{"bond": "C-H", "radicals_formed": "O=CC[CH]c1ccc(Cl)cc1 + [H]", "enthalpy_of_homolysis_kj_per_mol": 368}
{"bond": "C-H", "radicals_formed": "O=CCCc1[c]cc(Cl)cc1 + [H]", "enthalpy_of_homolysis_kj_per_mol": 470}
{"bond": "C-H", "radicals_formed": "O=CCCc1c[c]c(Cl)cc1 + [H]", "enthalpy_of_homolysis_kj_per_mol": 478}

[N-]=[N+]=CC(=O)CC1CC1

{"bond": "C-C", "radicals_formed": "[CH]=[N+]=[N-] + O=[C]CC1CC1", "enthalpy_of_homolysis_kj_per_mol": 366}
{"bond": "C-C", "radicals_formed": "[N-]=[N+]=C[C]=O + [CH2]C1CC1", "enthalpy_of_homolysis_kj_per_mol": 332}
{"bond": "C-C", "radicals_formed": "[CH2]C(=O)C=[N+]=[N-] + [CH]1CC1", "enthalpy_of_homolysis_kj_per_mol": 385}
{"bond": "C-H", "radicals_formed": "[N-]=[N+]=[C]C(=O)CC1CC1 + [H]", "enthalpy_of_homolysis_kj_per_mol": 434}
{"bond": "C-H", "radicals_formed": "[N-]=[N+]=CC(=O)[CH]C1CC1 + [H]", "enthalpy_of_homolysis_kj_per_mol": 371}
{"bond": "C-H", "radicals_formed": "[N-]=[N+]=CC(=O)C[C]1CC1 + [H]", "enthalpy_of_homolysis_kj_per_mol": 448}
{"bond": "C-H", "radicals_formed": "[N-]=[N+]=CC(=O)CC1[CH]C1 + [H]", "enthalpy_of_homolysis_kj_per_mol": 456}

NCc1scnc1CCc1ccccc1B(O)O

{"bond": "C-N", "radicals_formed": "[NH2] + [CH2]c1scnc1CCc1ccccc1B(O)O", "enthalpy_of_homolysis_kj_per_mol": 310}
{"bond": "C-C", "radicals_formed": "[CH2]N + OB(O)c1ccccc1CCc1[c]scn1", "enthalpy_of_homolysis_kj_per_mol": 440}
{"bond": "C-C", "radicals_formed": "NCc1[c]ncs1 + [CH2]Cc1ccccc1B(O)O", "enthalpy_of_homolysis_kj_per_mol": 467}
{"bond": "C-C", "radicals_formed": "[CH2]c1ncsc1CN + [CH2]c1ccccc1B(O)O", "enthalpy_of_homolysis_kj_per_mol": 297}
{"bond": "C-C", "radicals_formed": "[CH2]Cc1ncsc1CN + OB(O)c1[c]cccc1", "enthalpy_of_homolysis_kj_per_mol": 429}
{"bond": "C-B", "radicals_formed": "NCc1scnc1CCc1[c]cccc1 + O[B]O", "enthalpy_of_homolysis_kj_per_mol": 482}
{"bond": "B-O", "radicals_formed": "NCc1scnc1CCc1ccccc1[B]O + [OH]", "enthalpy_of_homolysis_kj_per_mol": 611}
{"bond": "N-H", "radicals_formed": "[NH]Cc1scnc1CCc1ccccc1B(O)O + [H]", "enthalpy_of_homolysis_kj_per_mol": 416}
{"bond": "C-H", "radicals_formed": "N[CH]c1scnc1CCc1ccccc1B(O)O + [H]", "enthalpy_of_homolysis_kj_per_mol": 343}
{"bond": "C-H", "radicals_formed": "NCc1s[c]nc1CCc1ccccc1B(O)O + [H]", "enthalpy_of_homolysis_kj_per_mol": 465}
{"bond": "C-H", "radicals_formed": "NCc1scnc1[CH]Cc1ccccc1B(O)O + [H]", "enthalpy_of_homolysis_kj_per_mol": 382}
{"bond": "C-H", "radicals_formed": "NCc1scnc1C[CH]c1ccccc1B(O)O + [H]", "enthalpy_of_homolysis_kj_per_mol": 389}
{"bond": "C-H", "radicals_formed": "NCc1scnc1CCc1[c]cccc1B(O)O + [H]", "enthalpy_of_homolysis_kj_per_mol": 468}
{"bond": "C-H", "radicals_formed": "NCc1scnc1CCc1c[c]ccc1B(O)O + [H]", "enthalpy_of_homolysis_kj_per_mol": 470}
{"bond": "C-H", "radicals_formed": "NCc1scnc1CCc1cc[c]cc1B(O)O + [H]", "enthalpy_of_homolysis_kj_per_mol": 471}
{"bond": "C-H", "radicals_formed": "NCc1scnc1CCc1ccc[c]c1B(O)O + [H]", "enthalpy_of_homolysis_kj_per_mol": 466}
{"bond": "O-H", "radicals_formed": "NCc1scnc1CCc1ccccc1B([O])O + [H]", "enthalpy_of_homolysis_kj_per_mol": 469}

[SiH3]C=Cc1ccncc1

{"bond": "C-Si", "radicals_formed": "[SiH3] + [CH]=Cc1ccncc1", "enthalpy_of_homolysis_kj_per_mol": 408}
{"bond": "C-C", "radicals_formed": "[CH]=C[SiH3] + [c]1ccncc1", "enthalpy_of_homolysis_kj_per_mol": 474}
{"bond": "Si-H", "radicals_formed": "[SiH2]C=Cc1ccncc1 + [H]", "enthalpy_of_homolysis_kj_per_mol": 375}
{"bond": "C-H", "radicals_formed": "[SiH3][C]=Cc1ccncc1 + [H]", "enthalpy_of_homolysis_kj_per_mol": 433}
{"bond": "C-H", "radicals_formed": "[SiH3]C=[C]c1ccncc1 + [H]", "enthalpy_of_homolysis_kj_per_mol": 424}
{"bond": "C-H", "radicals_formed": "[SiH3]C=Cc1[c]cncc1 + [H]", "enthalpy_of_homolysis_kj_per_mol": 472}
{"bond": "C-H", "radicals_formed": "[SiH3]C=Cc1c[c]ncc1 + [H]", "enthalpy_of_homolysis_kj_per_mol": 449}

CC(=O)OCC(=O)c1ccccc1

{"bond": "C-C", "radicals_formed": "[CH3] + O=[C]OCC(=O)c1ccccc1", "enthalpy_of_homolysis_kj_per_mol": 401}
{"bond": "C-O", "radicals_formed": "C[C]=O + [O]CC(=O)c1ccccc1", "enthalpy_of_homolysis_kj_per_mol": 420}
{"bond": "C-O", "radicals_formed": "CC([O])=O + [CH2]C(=O)c1ccccc1", "enthalpy_of_homolysis_kj_per_mol": 341}
{"bond": "C-C", "radicals_formed": "[CH2]OC(C)=O + O=[C]c1ccccc1", "enthalpy_of_homolysis_kj_per_mol": 342}
{"bond": "C-C", "radicals_formed": "CC(=O)OC[C]=O + [c]1ccccc1", "enthalpy_of_homolysis_kj_per_mol": 412}
{"bond": "C-H", "radicals_formed": "[CH2]C(=O)OCC(=O)c1ccccc1 + [H]", "enthalpy_of_homolysis_kj_per_mol": 413}
{"bond": "C-H", "radicals_formed": "CC(=O)O[CH]C(=O)c1ccccc1 + [H]", "enthalpy_of_homolysis_kj_per_mol": 379}
{"bond": "C-H", "radicals_formed": "CC(=O)OCC(=O)c1[c]cccc1 + [H]", "enthalpy_of_homolysis_kj_per_mol": 467}
{"bond": "C-H", "radicals_formed": "CC(=O)OCC(=O)c1c[c]ccc1 + [H]", "enthalpy_of_homolysis_kj_per_mol": 472}
{"bond": "C-H", "radicals_formed": "CC(=O)OCC(=O)c1cc[c]cc1 + [H]", "enthalpy_of_homolysis_kj_per_mol": 472}

COC(=O)C1CCCCC1CN

{"bond": "C-O", "radicals_formed": "[CH3] + NCC1CCCCC1C([O])=O", "enthalpy_of_homolysis_kj_per_mol": 366}
{"bond": "C-O", "radicals_formed": "C[O] + NCC1CCCCC1[C]=O", "enthalpy_of_homolysis_kj_per_mol": 422}
{"bond": "C-C", "radicals_formed": "CO[C]=O + NCC1[CH]CCCC1", "enthalpy_of_homolysis_kj_per_mol": 392}
{"bond": "C-C", "radicals_formed": "COC(=O)C1[CH]CCCC1 + [CH2]N", "enthalpy_of_homolysis_kj_per_mol": 347}
{"bond": "C-N", "radicals_formed": "[CH2]C1CCCCC1C(=O)OC + [NH2]", "enthalpy_of_homolysis_kj_per_mol": 361}
{"bond": "C-H", "radicals_formed": "[CH2]OC(=O)C1CCCCC1CN + [H]", "enthalpy_of_homolysis_kj_per_mol": 415}
{"bond": "C-H", "radicals_formed": "COC(=O)[C]1CCCCC1CN + [H]", "enthalpy_of_homolysis_kj_per_mol": 389}
{"bond": "C-H", "radicals_formed": "COC(=O)C1[CH]CCCC1CN + [H]", "enthalpy_of_homolysis_kj_per_mol": 419}
{"bond": "C-H", "radicals_formed": "COC(=O)C1C[CH]CCC1CN + [H]", "enthalpy_of_homolysis_kj_per_mol": 415}
{"bond": "C-H", "radicals_formed": "COC(=O)C1CC[CH]CC1CN + [H]", "enthalpy_of_homolysis_kj_per_mol": 416}
{"bond": "C-H", "radicals_formed": "COC(=O)C1CCC[CH]C1CN + [H]", "enthalpy_of_homolysis_kj_per_mol": 413}
{"bond": "C-H", "radicals_formed": "COC(=O)C1CCCC[C]1CN + [H]", "enthalpy_of_homolysis_kj_per_mol": 412}
{"bond": "C-H", "radicals_formed": "COC(=O)C1CCCCC1[CH]N + [H]", "enthalpy_of_homolysis_kj_per_mol": 382}
{"bond": "N-H", "radicals_formed": "COC(=O)C1CCCCC1C[NH] + [H]", "enthalpy_of_homolysis_kj_per_mol": 422}